Distorted molecules: computed positions (Å) and forces (kJ/mol/Å, ±0.9); atoms in the order of the SMILES, hydrogens last

CCC(=O)/N=C/CCl:

Energy above the relaxed shape: 33.8 kJ/mol

16
positions, forces
C 1.455 -0.758 2.397 99.3 -4.4 -33.8
C 0.233 -0.617 1.535 -69.9 205.8 98.5
C 0.383 0.443 0.477 322.2 204.6 -110.4
O 1.405 1.205 0.321 -357.6 -259.6 75.1
N -0.726 0.517 -0.398 2.2 47.5 -25.1
C -0.493 0.566 -1.655 24.9 -66.2 57.9
C -1.612 0.726 -2.626 12.9 -74.2 -42.2
Cl -1.659 -0.737 -3.745 13.8 75.2 53.3
H 1.292 -1.507 3.164 4.8 -14.9 6.0
H 1.684 0.193 2.893 4.0 -26.5 -20.7
H 2.337 -1.057 1.767 -76.2 31.5 70.1
H -0.056 -1.499 1.047 -30.4 -132.9 -67.7
H -0.674 -0.315 2.139 84.8 -26.6 -50.8
H 0.523 0.389 -2.031 -23.0 28.4 -11.5
H -1.460 1.595 -3.257 -4.8 -0.6 -9.2
H -2.569 0.742 -2.129 -7.2 13.0 10.6

C=CC/C=C\C(=O)Cc1ccc(C#N)cc1:

Energy above the relaxed shape: 634.4 kJ/mol

29
positions, forces
C 2.122 -4.523 -0.119 -103.8 666.9 124.2
C 2.050 -3.139 -0.041 -25.1 -141.1 80.2
C 2.809 -2.024 -0.854 -338.6 -238.9 8.8
C 1.764 -1.217 -1.585 230.0 -537.7 -158.0
C 1.179 -0.168 -1.225 -407.0 520.8 78.2
C 1.433 0.514 0.100 -1488.6 1097.8 -2332.5
O 1.954 0.177 0.898 1540.6 -1086.5 2344.1
C 0.844 1.965 0.132 -231.8 -56.0 -210.3
C -0.722 1.983 0.395 254.0 -60.1 112.0
C -1.451 2.476 -0.614 -23.5 73.5 -22.0
C -2.822 2.434 -0.381 -243.9 117.4 -457.3
C -3.425 1.885 0.645 -74.1 -181.4 555.1
C -4.837 1.685 0.856 -151.9 127.8 -89.2
N -6.004 1.757 0.967 152.4 -51.9 0.9
C -2.641 1.485 1.824 -253.3 135.8 -444.1
C -1.386 1.435 1.617 1016.2 43.1 -97.1
H 2.674 -4.718 -0.885 320.2 -258.2 -420.0
H 1.734 -5.173 0.554 -122.1 -165.0 158.6
H 1.448 -2.754 0.755 -29.4 48.2 45.5
H 3.311 -2.627 -1.569 144.5 27.5 -49.2
H 3.264 -1.459 -0.118 175.3 87.1 94.2
H 1.456 -1.812 -2.429 -27.3 47.0 -63.8
H 0.329 0.367 -1.809 153.8 -124.2 74.2
H 1.412 2.367 0.855 132.8 149.6 319.0
H 1.213 2.587 -0.742 -119.3 -91.9 34.4
H -0.940 2.917 -1.483 -76.0 -27.6 34.2
H -3.605 2.687 -1.148 132.3 17.1 24.8
H -2.902 0.893 2.556 -258.8 -216.9 384.6
H -0.492 1.028 2.346 -277.6 78.0 -129.4

CSCC(=O)/C=C/c1ccc(C(F)(F)F)cc1:

Energy above the relaxed shape: 42.4 kJ/mol

28
positions, forces
C -1.269 -2.334 4.164 39.9 -52.3 49.7
S -1.854 -0.689 4.003 -48.9 107.0 -28.7
C -3.021 -0.899 2.623 104.5 -39.8 -28.6
C -2.216 -1.394 1.408 -68.8 93.0 30.6
O -2.338 -2.524 1.017 4.3 -92.8 -21.1
C -1.321 -0.406 0.745 -90.5 56.7 183.4
C -0.606 -0.737 -0.308 50.0 -126.1 -113.1
C 0.332 0.125 -1.007 42.0 -197.9 -299.1
C 0.608 1.416 -0.663 147.2 -29.1 -153.6
C 1.498 2.169 -1.404 88.3 49.5 -121.2
C 2.099 1.657 -2.584 -83.9 -16.0 140.0
C 3.068 2.500 -3.331 -53.9 51.9 -80.9
F 2.493 3.683 -3.702 49.9 -53.5 43.8
F 4.141 2.774 -2.595 12.0 21.1 -11.0
F 3.475 1.929 -4.476 7.8 2.4 37.9
C 1.806 0.350 -2.975 46.0 -2.1 -90.7
C 0.928 -0.418 -2.251 -110.3 84.9 248.0
H -0.600 -2.292 5.020 5.7 -12.4 5.5
H -0.698 -2.673 3.313 2.8 -11.6 -28.6
H -2.073 -3.019 4.396 -13.0 -18.7 -6.2
H -3.463 0.063 2.420 -12.6 34.6 2.4
H -3.773 -1.623 2.900 -18.4 -16.2 -8.8
H -1.297 0.571 1.235 16.9 -22.4 -34.6
H -0.740 -1.781 -0.693 20.5 99.1 34.9
H 0.237 1.809 0.196 -111.2 109.4 222.2
H 1.753 3.189 -1.103 -16.4 -36.6 -4.3
H 2.276 -0.050 -3.880 -25.2 15.1 39.2
H 0.645 -1.421 -2.539 15.4 3.2 -7.2